Bonds broken and formed (calculated, isolated molecules, 298.15 K, bond dissociation enthalpies in kcal/mol, from a machine-learned potential, ±0.6 kcal/mol)

COc1cccc2ccc(C(C)=O)cc12 + O -> COc1cccc2ccc(O)cc12 + CC=O; broken C-C in COc1cccc2ccc(C(C)=O)cc12 98.9, O-H in O 118.6; formed C-O in COc1cccc2ccc(O)cc12 111.9, C-H in CC=O 89.1; ΔH 217.5 - 201.0 = 16.5 kcal/mol